A distorted molecule, calculated positions (pm) and forces (nN, ±0.014). Atoms in the order of the SMILES, hydrogens last

C#C[C@@H](C=C)C[C@H](C=C)c1ccc(F)cc1

Energy above the relaxed shape: 1853 zJ

{"atoms": ["C", "C", "C", "C", "C", "C", "C", "C", "C", "C", "C", "C", "C", "F", "C", "C", "H", "H", "H", "H", "H", "H", "H", "H", "H", "H", "H", "H", "H", "H", "H"],
 "positions": [[-218.9, -49.2, 262.4], [-174.5, -63.0, 143.6], [-171.2, -28.7, 22.4], [-316.8, -33.1, -62.3], [-320.4, -122.2, -165.6], [-88.2, 100.7, -3.6], [54.7, 113.5, 59.1], [101.6, 227.6, 41.0], [68.8, 341.3, -24.9], [104.7, -6.9, 21.4], [128.1, -118.7, 110.1], [248.1, -228.6, 86.6], [279.9, -230.7, -43.6], [357.0, -344.3, -77.5], [263.6, -124.5, -143.7], [195.4, 0.5, -97.8], [-242.9, -56.8, 367.9], [-118.6, -118.2, -28.9], [-374.9, 44.4, -37.4], [-229.8, -193.8, -196.9], [-419.0, -101.2, -223.6], [-156.8, 189.0, 15.9], [-73.9, 98.6, -109.1], [-4.5, 108.9, 167.1], [205.5, 252.2, 102.2], [142.2, 426.9, -56.8], [-23.9, 335.2, -91.9], [96.6, -112.7, 213.3], [244.2, -309.9, 137.1], [297.4, -118.2, -217.2], [191.7, 71.2, -183.1]],
 "forces": [[2.704, -1.483, -4.661], [-6.146, -1.344, 23.82], [1.028, 0.298, -18.67], [10.256, -5.685, -0.734], [-1.501, 2.218, -0.214], [-3.96, 1.547, -2.372], [-21.574, -12.261, 9.446], [15.522, 22.512, -0.216], [-1.059, -0.269, -4.431], [12.86, -8.562, -1.633], [5.901, -0.671, -1.566], [-9.54, 13.191, -5.348], [3.595, -0.147, -4.392], [-1.369, 2.363, -0.521], [-16.702, 0.907, 37.299], [-0.876, -7.802, -1.636], [0.411, -0.11, -1.132], [-0.518, 2.284, 0.076], [-4.375, 3.688, 0.993], [-4.107, 2.76, 1.276], [3.184, -2.156, 0.556], [1.456, -1.355, 0.299], [0.014, 0.434, -1.884], [3.913, -0.234, -1.925], [-3.295, -1.61, -2.339], [-2.411, -2.768, 2.403], [1.999, 0.665, 1.621], [-0.746, 0.01, -0.229], [0.518, -7.918, 5.966], [15.212, 1.222, -31.844], [-0.395, 0.273, 1.993]]}

Bond to hydrogen, length, relaxed length, force on H away from its neighbour:
C1–H17 108.5 106.2 -1.184
C3–H18 115.8 109.3 -2.034
C4–H19 100.0 108.5 5.647
C5–H20 119.6 108.3 -5.096
C5–H21 116.3 108.0 -3.366
C6–H22 113.5 109.3 -1.883
C6–H23 106.5 109.2 1.860
C7–H24 123.2 109.5 -3.558
C8–H25 123.1 108.5 -4.267
C9–H26 117.2 108.1 -4.186
C9–H27 114.5 108.0 -2.601
C11–H28 108.1 108.2 -0.001
C12–H29 95.8 107.9 9.845
C15–H30 81.1 108.0 35.275
C16–H31 110.9 108.3 -1.346